Isomers, calculated (gas phase, 298.15 K)

C14H24BrN3O5S (±1.4 kJ/mol):

isomer	relative enthalpy (kJ/mol)
C[C@@]1(CN)S[C@H](C(=O)O)[C@@]2(CCN)[C@@H](CCO)[C@](Br)(C(N)=O)O[C@@H]21	49
C[C@@]1(CN)S[C@H](C(=O)O)[C@@]2(CCN)[C@H](CCO)[C@](Br)(C(N)=O)O[C@@H]21	46
C[C@@]1(CN)S[C@H](C(=O)O)[C@@]2(CCN)[C@H]1O[C@](Br)(C(N)=O)[C@H]2CCO	42
C[C@@]1(CN)S[C@H](C(=O)O)[C@@]2(CCN)[C@@H](CCO)[C@](Br)(C(N)=O)O[C@H]21	0

C10H11N (±2 kJ/mol):

isomer	relative enthalpy (kJ/mol)
C=CC/C=C/C=C/C=C\C#N	81
C#Cc1ccccc1N(C)C	77
C=C/C=C/C=C/C=C/CC#N	67
C=Cc1ccc(C2CC2)nc1	0

C7H12N2O3 (±2 kJ/mol):

isomer	relative enthalpy (kJ/mol)
O=[N+]([O-])[C@@]12CCCC[C@@H]1OCN2	257
O=C(O)[C@@H]1CC[C@]2(NO)C[C@@H]2N1	192
NC(=O)CC(=O)[C@@H]1NCCCO1	0

C10H8ClNO4 (±1.1 kJ/mol):

isomer	relative enthalpy (kJ/mol)
O=C1OC[C@@H](c2ccc([N+](=O)[O-])cc2)[C@H]1Cl	5
O=C1OC[C@@H](c2ccc([N+](=O)[O-])cc2)[C@@H]1Cl	0